Computed conformers (isolated molecules, atoms numbered as in the SMILES, hydrogens last, from a machine-learned potential, ±0.004 eV)

**Oc1ncc2cc(CN[C@H]3CCS[C@@H]4CCCO[C@H]43)ccc2n1**

conformer	shape	energy above the lowest (eV)
1	H24-O1-C2-N3 180°; C6-C7-C8-N9 -122°; C7-C8-N9-C10 49°; C8-N9-C10-C11 68°; N9 on C10 axial; C15 on C14 equatorial; O18 on C19 equatorial; S13 on C14 equatorial; C10 on C19 equatorial	0.000
2	H24-O1-C2-N3 180°; C6-C7-C8-N9 38°; C7-C8-N9-C10 103°; C8-N9-C10-C11 164°; N9 on C10 axial; C15 on C14 equatorial; O18 on C19 equatorial; S13 on C14 equatorial; C10 on C19 equatorial	0.052
3	H24-O1-C2-N3 0°; C6-C7-C8-N9 -137°; C7-C8-N9-C10 103°; C8-N9-C10-C11 165°; N9 on C10 axial; C15 on C14 equatorial; O18 on C19 equatorial; S13 on C14 equatorial; C10 on C19 equatorial	0.068
4	H24-O1-C2-N3 180°; C6-C7-C8-N9 76°; C7-C8-N9-C10 169°; C8-N9-C10-C11 139°; N9 on C10 axial; C15 on C14 equatorial; O18 on C19 equatorial; S13 on C14 equatorial; C10 on C19 equatorial	0.154

**Oc1ncc2cc(CN[C@H]3CCS[C@@H]4CCCO[C@@H]43)ccc2n1**

conformer	shape	energy above the lowest (eV)
1	H24-O1-C2-N3 0°; C6-C7-C8-N9 -107°; C7-C8-N9-C10 72°; C8-N9-C10-C11 143°	0.000
2	H24-O1-C2-N3 180°; C6-C7-C8-N9 -87°; C7-C8-N9-C10 -68°; C8-N9-C10-C11 165°	0.066
3	H24-O1-C2-N3 0°; C6-C7-C8-N9 123°; C7-C8-N9-C10 -179°; C8-N9-C10-C11 168°	0.090
4	H24-O1-C2-N3 0°; C6-C7-C8-N9 -106°; C7-C8-N9-C10 57°; C8-N9-C10-C11 78°	0.099
5	H24-O1-C2-N3 0°; C6-C7-C8-N9 -25°; C7-C8-N9-C10 -97°; C8-N9-C10-C11 72°	0.104

**C#COc1ccc(N(C)N)c(NO)c1**

conformer	shape	energy above the lowest (eV)
1	C2-O3-C4-C5 1°; C6-C7-N8-C9 6°; C7-N8-N10-H21 -164°; C7-C11-N12-O13 -164°; C11-N12-O13-H24 -121°	0.000
2	C2-O3-C4-C5 180°; C6-C7-N8-C9 -20°; C7-N8-N10-H21 -44°; C7-C11-N12-O13 -156°; C11-N12-O13-H24 -124°	0.004
3	C2-O3-C4-C5 178°; C6-C7-N8-C9 104°; C7-N8-N10-H21 -152°; C7-C11-N12-O13 -153°; C11-N12-O13-H24 -124°	0.041
4	C2-O3-C4-C5 0°; C6-C7-N8-C9 103°; C7-N8-N10-H21 -63°; C7-C11-N12-O13 -154°; C11-N12-O13-H24 -124°	0.047
5	C2-O3-C4-C5 -180°; C6-C7-N8-C9 97°; C7-N8-N10-H21 -177°; C7-C11-N12-O13 -153°; C11-N12-O13-H24 -124°	0.100